Conformers, computed (isolated molecules, atoms numbered as in the SMILES, hydrogens last, machine-learned potential, ±0.004 eV)

**CC(C)OB(O)[C@H](S)O[C@@]1([N+](=O)[O-])NS[C@@H](SC=O)[C@H]1C#N**

| conformer | shape | ΔE (eV) |
| --- | --- | --- |
| 1 | C1-C2-O4-B5 -157°; C2-O4-B5-O6 5°; O4-B5-O6-H30 179°; O4-B5-C7-S8 159°; B5-C7-S8-H32 152°; hydrogen bond N14-H···O4 2.06 Å | 0.000 |
| 2 | C1-C2-O4-B5 153°; C2-O4-B5-O6 -2°; O4-B5-O6-H30 179°; O4-B5-C7-S8 -59°; B5-C7-S8-H32 162° | 0.101 |
| 3 | C1-C2-O4-B5 162°; C2-O4-B5-O6 -174°; O4-B5-O6-H30 -2°; O4-B5-C7-S8 98°; B5-C7-S8-H32 -42° | 0.437 |
| 4 | C1-C2-O4-B5 160°; C2-O4-B5-O6 -5°; O4-B5-O6-H30 -3°; O4-B5-C7-S8 74°; B5-C7-S8-H32 154° | 0.466 |
| 5 | C1-C2-O4-B5 -151°; C2-O4-B5-O6 -2°; O4-B5-O6-H30 -1°; O4-B5-C7-S8 -98°; B5-C7-S8-H32 -52° | 0.476 |

**C#CCC1=C[C@H]1c1ccccc1**

| conformer | shape | ΔE (eV) |
| --- | --- | --- |
| 1 | C2-C3-C4-C5 1°; C5-C6-C7-C8 27° | 0.000 |
| 2 | C2-C3-C4-C5 129°; C5-C6-C7-C8 25° | 0.029 |
| 3 | C2-C3-C4-C5 -124°; C5-C6-C7-C8 -148° | 0.039 |
| 4 | C2-C3-C4-C5 -130°; C5-C6-C7-C8 -152° | 0.040 |

**Cc1ccc(-c2ccc([S@](C)=O)s2)cc1**

| conformer | shape | ΔE (eV) |
| --- | --- | --- |
| 1 | C4-C5-C6-C7 -151°; C8-C9-S10-C11 -109° | 0.000 |
| 2 | C4-C5-C6-C7 150°; C8-C9-S10-C11 112° | 0.002 |
| 3 | C4-C5-C6-C7 150°; C8-C9-S10-C11 109° | 0.002 |
| 4 | C4-C5-C6-C7 -148°; C8-C9-S10-C11 118° | 0.006 |

**CSc1nnc(CO[C@H]2Cc3conc3C2)s1**

| conformer | shape | ΔE (eV) |
| --- | --- | --- |
| 1 | C1-S2-C3-N4 2°; N5-C6-C7-O8 -114°; C6-C7-O8-C9 73°; C7-O8-C9-C10 157° | 0.000 |
| 2 | C1-S2-C3-N4 0°; N5-C6-C7-O8 128°; C6-C7-O8-C9 -70°; C7-O8-C9-C10 166° | 0.009 |
| 3 | C1-S2-C3-N4 -1°; N5-C6-C7-O8 -125°; C6-C7-O8-C9 69°; C7-O8-C9-C10 79° | 0.012 |
| 4 | C1-S2-C3-N4 0°; N5-C6-C7-O8 -100°; C6-C7-O8-C9 68°; C7-O8-C9-C10 147° | 0.045 |
| 5 | C1-S2-C3-N4 0°; N5-C6-C7-O8 100°; C6-C7-O8-C9 -68°; C7-O8-C9-C10 98° | 0.046 |